**Electron affinities of radicals (calculated, isolated molecules, 298.15 K, from a machine-learned potential, ±1.8 kJ/mol)**

radical: anion, electron affinity (kJ/mol)
- C=COC(=O)[CH]CO: C=COC(=O)[CH-]CO, 225.1
- C=COC(=O)CC[O]: C=COC(=O)CC[O-], 220.2
- C=COC(=O)[CH]Cl: C=COC(=O)[CH-]Cl, 220.3
- C=COC(=O)[CH]N: C=COC(=O)[CH-]N, 130.9
- C=COC(=O)C[NH]: C=COC(=O)C[NH-], 121.5
- C=COC(=O)[CH]OC: C=COC(=O)[CH-]OC, 165.8
- C=COC(=O)[CH]Oc1ccccc1: C=COC(=O)[CH-]Oc1ccccc1, 202.0
- C=COC(=O)[CH]S: C=COC(=O)[CH-]S, 194.7
- C=COC(=O)C[S]: C=COC(=O)C[S-], 244.5